Calculated geometry (gas phase, Å, at the energy minimum)

COC(CO)(OC)[S@@](C)=O, C5H12O4S:

22
COC(CO)(OC)[S@@](C)=O C5H12O4S
O -2.00 -1.10 -1.17
H 0.02 -1.46 -1.54
H 0.96 0.58 2.46
H 2.36 0.84 -1.19
H 2.56 0.14 1.83
H -0.96 -1.10 2.29
O 1.04 -0.42 0.63
O -1.04 1.28 -2.13
C -0.17 -0.03 0.06
C -0.68 -1.25 -0.72
H -2.23 0.11 2.57
H -2.41 -1.07 1.25
H -0.64 -2.11 -0.05
H 1.39 -0.09 -2.37
C -1.70 -0.47 1.81
C 1.55 0.88 -1.91
C 1.58 0.52 1.57
H 1.75 1.62 -2.68
H -2.00 -0.30 -1.71
S 0.04 1.42 -1.11
H 1.67 1.51 1.14
O -1.08 0.49 0.96

Rotational constants (GHz): 1.379, 1.172, 0.835

CO[C@@H]1CO[C@@H]2OCCCC[C@@H]21, C9H16O3:

28
CO[C@@H]1CO[C@@H]2OCCCC[C@@H]21 C9H16O3
H -1.11 -0.29 -1.01
C -0.16 1.37 -2.00
H -0.55 -4.30 0.00
C 0.29 -0.99 2.00
H -0.44 -3.56 1.61
C 0.86 -0.08 -0.16
H 0.10 3.26 0.13
H 0.84 1.82 -2.00
O -0.68 1.52 0.92
H 1.87 0.07 -0.54
H -2.14 1.85 -1.37
H 0.20 -0.76 -2.06
C -0.11 -0.01 -1.33
C -0.82 2.66 0.09
H -0.80 -0.99 2.00
O 0.80 0.33 2.16
O -0.01 -2.35 -0.03
C 0.62 0.99 0.94
H 0.67 -1.58 2.83
H -1.62 3.26 0.53
C 0.02 -3.61 0.62
H 1.34 1.81 0.90
C -1.16 2.31 -1.35
H -1.22 3.25 -1.91
H -0.44 1.24 -3.05
H 1.04 -3.98 0.72
H 1.82 -1.83 0.72
C 0.81 -1.41 0.62

Rotational constants (GHz): 1.629, 0.705, 0.556

CO[C@@H]1CO[C@H]2OCCCC[C@@H]21, C9H16O3:

28
CO[C@@H]1CO[C@H]2OCCCC[C@@H]21 C9H16O3
H -1.23 2.50 1.93
C 1.01 0.01 -1.41
H -1.19 1.36 -0.30
C -0.68 1.57 1.79
H -0.91 -0.10 -4.05
C -0.79 -0.86 2.67
C -1.55 0.41 2.26
C -0.28 1.47 0.31
C 0.06 -0.08 -3.56
O 0.36 -1.16 1.90
H 0.61 -0.99 -3.84
H -0.41 -0.75 3.69
H 1.48 -2.01 -2.12
H 1.72 0.72 -1.85
H -2.27 0.17 1.47
H -1.48 -1.71 2.66
H 1.60 0.48 0.57
O -0.18 -0.01 -2.17
H 0.19 2.41 -0.00
H 0.63 0.79 -3.90
C 1.62 -1.38 -1.24
C 0.17 -1.03 0.52
O 0.96 -1.99 -0.14
H 2.69 -1.31 -1.03
H -0.89 -1.21 0.28
C 0.66 0.32 0.03
H 0.22 1.64 2.41
H -2.14 0.71 3.13

Rotational constants (GHz): 1.646, 0.701, 0.561